Bond dissociation enthalpy by substituent (computed, gas phase, 298.15 K, ±0.5 kcal/mol):

| substituent | molecule | product | bond dissociation enthalpy (kcal/mol) |
| --- | --- | --- | --- |
| aminomethyl | CC(=O)OC(CN)NC(=O)c1ccccc1 | CC(=O)O[CH]CN + [NH]C(=O)c1ccccc1 | 99.8 |
| tert-butyl | CC(=O)OC(NC(=O)c1ccccc1)C(C)(C)C | CC(=O)O[CH]C(C)(C)C + [NH]C(=O)c1ccccc1 | 96.0 |
| methoxycarbonyl | COC(=O)C(NC(=O)c1ccccc1)OC(C)=O | COC(=O)[CH]OC(C)=O + [NH]C(=O)c1ccccc1 | 89.7 |
| methylsulfonyl | CC(=O)OC(NC(=O)c1ccccc1)S(C)(=O)=O | CC(=O)O[CH]S(C)(=O)=O + [NH]C(=O)c1ccccc1 | 96.7 |
| nitro | CC(=O)OC(NC(=O)c1ccccc1)[N+](=O)[O-] | CC(=O)O[CH][N+](=O)[O-] + [NH]C(=O)c1ccccc1 | 96.1 |
| vinyl | C=CC(NC(=O)c1ccccc1)OC(C)=O | C=C[CH]OC(C)=O + [NH]C(=O)c1ccccc1 | 81.3 |
| acetyl | CC(=O)OC(NC(=O)c1ccccc1)C(C)=O | CC(=O)[CH]OC(C)=O + [NH]C(=O)c1ccccc1 | 87.9 |
| mercapto | CC(=O)OC(S)NC(=O)c1ccccc1 | CC(=O)O[CH]S + [NH]C(=O)c1ccccc1 | 92.5 |
| cyclopropyl | CC(=O)OC(NC(=O)c1ccccc1)C1CC1 | CC(=O)O[CH]C1CC1 + [NH]C(=O)c1ccccc1 | 95.1 |
| carbamoyl | CC(=O)OC(NC(=O)c1ccccc1)C(N)=O | CC(=O)O[CH]C(N)=O + [NH]C(=O)c1ccccc1 | 93.4 |
| H | CC(=O)OCNC(=O)c1ccccc1 | [CH2]OC(C)=O + [NH]C(=O)c1ccccc1 | 97.9 |
| methoxy | COC(NC(=O)c1ccccc1)OC(C)=O | CO[CH]OC(C)=O + [NH]C(=O)c1ccccc1 | 98.0 |
| ethynyl | C#CC(NC(=O)c1ccccc1)OC(C)=O | C#C[CH]OC(C)=O + [NH]C(=O)c1ccccc1 | 84.0 |
| methylthio | CSC(NC(=O)c1ccccc1)OC(C)=O | CS[CH]OC(C)=O + [NH]C(=O)c1ccccc1 | 90.9 |
| amino | CC(=O)OC(N)NC(=O)c1ccccc1 | CC(=O)O[CH]N + [NH]C(=O)c1ccccc1 | 95.5 |
| ethyl | CCC(NC(=O)c1ccccc1)OC(C)=O | CC[CH]OC(C)=O + [NH]C(=O)c1ccccc1 | 97.0 |
| formyl | CC(=O)OC(C=O)NC(=O)c1ccccc1 | CC(=O)O[CH]C=O + [NH]C(=O)c1ccccc1 | 86.7 |
| chloro | CC(=O)OC(Cl)NC(=O)c1ccccc1 | CC(=O)O[CH]Cl + [NH]C(=O)c1ccccc1 | 95.9 |
| carboxy | CC(=O)OC(NC(=O)c1ccccc1)C(=O)O | CC(=O)O[CH]C(=O)O + [NH]C(=O)c1ccccc1 | 90.5 |
| dimethylamino | CC(=O)OC(NC(=O)c1ccccc1)N(C)C | CC(=O)O[CH]N(C)C + [NH]C(=O)c1ccccc1 | 93.4 |

| substituent | molecule | product | bond dissociation enthalpy (kcal/mol) |
| --- | --- | --- | --- |
| vinyl | C=CC1CCN(N)C1 | C=CC1[CH]N(N)CC1 + [H] | 91.5 |
| acetyl | CC(=O)C1CCN(N)C1 | CC(=O)C1[CH]N(N)CC1 + [H] | 90.3 |
| carbamoyl | NC(=O)C1CCN(N)C1 | NC(=O)C1[CH]N(N)CC1 + [H] | 92.7 |
| methoxy | COC1CCN(N)C1 | COC1[CH]N(N)CC1 + [H] | 90.2 |
| acetoxy | CC(=O)OC1CCN(N)C1 | CC(=O)OC1[CH]N(N)CC1 + [H] | 89.8 |
| formyl | NN1CCC(C=O)C1 | NN1[CH]C(C=O)CC1 + [H] | 89.8 |
| trifluoromethyl | NN1CCC(C(F)(F)F)C1 | NN1[CH]C(C(F)(F)F)CC1 + [H] | 91.3 |
| fluoro | NN1CCC(F)C1 | NN1[CH]C(F)CC1 + [H] | 89.3 |
| aminomethyl | NCC1CCN(N)C1 | NCC1[CH]N(N)CC1 + [H] | 91.8 |
| isopropyl | CC(C)C1CCN(N)C1 | CC(C)C1[CH]N(N)CC1 + [H] | 92.0 |
| benzyl | NN1CCC(Cc2ccccc2)C1 | NN1[CH]C(Cc2ccccc2)CC1 + [H] | 91.4 |
| cyclopropyl | NN1CCC(C2CC2)C1 | NN1[CH]C(C2CC2)CC1 + [H] | 91.1 |
| methyl | CC1CCN(N)C1 | CC1[CH]N(N)CC1 + [H] | 91.2 |
| H | NN1CCCC1 | NN1[CH]CCC1 + [H] | 91.4 |
| ethynyl | C#CC1CCN(N)C1 | C#CC1[CH]N(N)CC1 + [H] | 92.0 |
| methylsulfonyl | CS(=O)(=O)C1CCN(N)C1 | CS(=O)(=O)C1[CH]N(N)CC1 + [H] | 91.1 |
| amino | NC1CCN(N)C1 | NC1[CH]N(N)CC1 + [H] | 91.3 |
| ethyl | CCC1CCN(N)C1 | CCC1[CH]N(N)CC1 + [H] | 91.3 |
| hydroxy | NN1CCC(O)C1 | NN1[CH]C(O)CC1 + [H] | 91.8 |
| phenyl | NN1CCC(c2ccccc2)C1 | NN1[CH]C(c2ccccc2)CC1 + [H] | 91.1 |

| substituent | molecule | product | bond dissociation enthalpy (kcal/mol) |
| --- | --- | --- | --- |
| chloro | O=C(OCO)c1cccc(Cl)c1 | O=[C]c1cccc(Cl)c1 + [O]CO | 99.8 |
| bromo | O=C(OCO)c1cccc(Br)c1 | O=[C]c1cccc(Br)c1 + [O]CO | 99.8 |
| methyl | Cc1cccc(C(=O)OCO)c1 | Cc1cccc([C]=O)c1 + [O]CO | 99.4 |
| vinyl | C=Cc1cccc(C(=O)OCO)c1 | C=Cc1cccc([C]=O)c1 + [O]CO | 99.6 |
| aminomethyl | NCc1cccc(C(=O)OCO)c1 | NCc1cccc([C]=O)c1 + [O]CO | 99.4 |
| ethynyl | C#Cc1cccc(C(=O)OCO)c1 | C#Cc1cccc([C]=O)c1 + [O]CO | 99.7 |
| hydroxymethyl | O=C(OCO)c1cccc(CO)c1 | O=[C]c1cccc(CO)c1 + [O]CO | 99.6 |
| carbamoyl | NC(=O)c1cccc(C(=O)OCO)c1 | NC(=O)c1cccc([C]=O)c1 + [O]CO | 99.9 |
| tert-butyl | CC(C)(C)c1cccc(C(=O)OCO)c1 | CC(C)(C)c1cccc([C]=O)c1 + [O]CO | 99.5 |
| phenyl | O=C(OCO)c1cccc(-c2ccccc2)c1 | O=[C]c1cccc(-c2ccccc2)c1 + [O]CO | 99.6 |
| H | O=C(OCO)c1ccccc1 | O=[C]c1ccccc1 + [O]CO | 99.5 |
| hydroxy | O=C(OCO)c1cccc(O)c1 | O=[C]c1cccc(O)c1 + [O]CO | 99.6 |
| dimethylamino | CN(C)c1cccc(C(=O)OCO)c1 | CN(C)c1cccc([C]=O)c1 + [O]CO | 99.4 |
| acetyl | CC(=O)c1cccc(C(=O)OCO)c1 | CC(=O)c1cccc([C]=O)c1 + [O]CO | 99.8 |
| acetoxy | CC(=O)Oc1cccc(C(=O)OCO)c1 | CC(=O)Oc1cccc([C]=O)c1 + [O]CO | 99.7 |
| methylthio | CSc1cccc(C(=O)OCO)c1 | CSc1cccc([C]=O)c1 + [O]CO | 99.5 |
| ethyl | CCc1cccc(C(=O)OCO)c1 | CCc1cccc([C]=O)c1 + [O]CO | 99.4 |
| mercapto | O=C(OCO)c1cccc(S)c1 | O=[C]c1cccc(S)c1 + [O]CO | 99.6 |
| carboxy | O=C(O)c1cccc(C(=O)OCO)c1 | O=[C]c1cccc(C(=O)O)c1 + [O]CO | 99.8 |
| methoxy | COc1cccc(C(=O)OCO)c1 | COc1cccc([C]=O)c1 + [O]CO | 99.4 |